Computed reaction enthalpies from bond strengths (isolated molecules, 298.15 K, bond dissociation enthalpies in kJ/mol, ±3 kJ/mol)

COC1CCN(c2ccccc2)CC1 + Cl -> COC1CCN(c2ccccc2Cl)CC1 + [H][H]: ΔH 65.2 kJ/mol
  broken: C-H in COC1CCN(c2ccccc2)CC1 466.1, Cl-H in Cl 431.1
  formed: C-Cl in COC1CCN(c2ccccc2Cl)CC1 396.6, H-H in [H][H] 435.4